Vibrations, computed (gas phase, harmonic):

**N#C/C=C\C(=O)OC[N+](=O)[O-], C5H4N2O4**

Vibrational wavenumbers, cm⁻¹: 20, 49, 70, 103, 119, 221, 253, 323, 339, 420, 452, 502, 572, 627, 703, 726, 788, 838, 847, 920, 946, 1001, 1112, 1157, 1210, 1296, 1311, 1385, 1409, 1423, 1476, 1644, 1663, 1807, 2278, 3126, 3194, 3210, 3225
Zero-point energy: 256 kJ/mol
Entropy at 298.15 K (vibrations below 60 cm^-1 counted as 60): 427.2 J/(mol K)
Rotational constants (GHz): 1.923, 0.754, 0.618

**N#C/C=C/C(=O)OCc1ccccc1, C11H9NO2**

Vibrational wavenumbers, cm⁻¹: 23, 31, 65, 101, 109, 137, 186, 221, 283, 300, 374, 410, 426, 449, 503, 534, 612, 628, 710, 726, 733, 769, 840, 862, 885, 913, 945, 989, 992, 992, 1010, 1020, 1021, 1029, 1051, 1110, 1175, 1200, 1204, 1246, 1287, 1300, 1336, 1341, 1368, 1410, 1491, 1498, 1535, 1635, 1656, 1683, 1780, 2278, 3093, 3155, 3174, 3185, 3194, 3198, 3203, 3210, 3221
Zero-point energy: 461 kJ/mol
Entropy at 298.15 K (vibrations below 60 cm^-1 counted as 60): 470.4 J/(mol K)
Rotational constants (GHz): 1.597, 0.284, 0.278

**N#C/C=C\C(=O)OCc1ccccc1, C11H9NO2**

Vibrational wavenumbers, cm⁻¹: 24, 29, 47, 68, 110, 164, 205, 238, 288, 350, 367, 409, 425, 474, 491, 584, 626, 628, 707, 714, 756, 781, 829, 838, 856, 862, 932, 945, 992, 997, 1009, 1012, 1020, 1043, 1051, 1110, 1174, 1201, 1208, 1243, 1283, 1315, 1340, 1367, 1402, 1425, 1490, 1498, 1535, 1636, 1656, 1659, 1781, 2277, 3091, 3152, 3177, 3182, 3190, 3193, 3201, 3210, 3220
Zero-point energy: 461 kJ/mol
Entropy at 298.15 K (vibrations below 60 cm^-1 counted as 60): 467.6 J/(mol K)
Rotational constants (GHz): 1.127, 0.498, 0.402

**N#CC/C=C\C(=O)OCCC(=O)O, C8H9NO4**

Vibrational wavenumbers, cm⁻¹: 43, 51, 74, 98, 122, 128, 145, 174, 240, 264, 330, 360, 370, 396, 454, 532, 568, 582, 619, 675, 722, 732, 832, 840, 871, 917, 955, 964, 1012, 1021, 1026, 1060, 1090, 1204, 1222, 1264, 1268, 1271, 1317, 1344, 1355, 1396, 1421, 1438, 1476, 1478, 1516, 1687, 1784, 1812, 2299, 3079, 3086, 3087, 3138, 3143, 3153, 3174, 3208, 3710
Zero-point energy: 440 kJ/mol
Entropy at 298.15 K (vibrations below 60 cm^-1 counted as 60): 474.7 J/(mol K)
Rotational constants (GHz): 0.982, 0.767, 0.515